Calculated enthalpies of homolysis of C=NC(=O)CP(C)C (gas phase, 298.15 K, ±0.02 eV)

bond	radicals formed	enthalpy of homolysis (eV)
C-H	[CH]=NC(=O)CP(C)C + [H] (hydrogen atom)	4.264
C-H	[CH2]P(C)CC(=O)N=C + [H] (hydrogen atom)	4.238
C-H	C=NC(=O)[CH]P(C)C + [H] (hydrogen atom)	3.877
C-P	C=NC(=O)C[P]C + [CH3] (methyl radical)	3.240
C-N	C=[N] + CP(C)C[C]=O	3.202
C-P	[CH2]C(=O)N=C + C[P]C	3.011
C-C	C=N[C]=O + [CH2]P(C)C	2.895